Bond dissociation enthalpies of Cc1cc(OC(F)(F)F)c(N)c(CP(C)C)c1F (computed, gas phase, 298.15 K, machine-learned potential, ±0.03 eV):

bond: radicals formed; bond dissociation enthalpy (eV)
C-F: Cc1cc(O[C](F)F)c(N)c(CP(C)C)c1F + [F] (fluorine atom); 5.552
C-F: Cc1[c]c(CP(C)C)c(N)c(OC(F)(F)F)c1 + [F] (fluorine atom); 5.500
C-H: Cc1[c]c(OC(F)(F)F)c(N)c(CP(C)C)c1F + [H] (hydrogen atom); 4.989
C-O: Cc1c[c]c(N)c(CP(C)C)c1F + [O]C(F)(F)F; 4.852
C-N: Cc1cc(OC(F)(F)F)[c]c(CP(C)C)c1F + [NH2] (amino radical); 4.705
C-C: [CH3] (methyl radical) + CP(C)Cc1c(F)[c]cc(OC(F)(F)F)c1N; 4.638
C-C: Cc1cc(OC(F)(F)F)c(N)[c]c1F + [CH2]P(C)C; 4.537
C-H: [CH2]P(C)Cc1c(N)c(OC(F)(F)F)cc(C)c1F + [H] (hydrogen atom); 4.308
N-H: Cc1cc(OC(F)(F)F)c([NH])c(CP(C)C)c1F + [H] (hydrogen atom); 4.010
C-H: [CH2]c1cc(OC(F)(F)F)c(N)c(CP(C)C)c1F + [H] (hydrogen atom); 3.868
C-H: Cc1cc(OC(F)(F)F)c(N)c([CH]P(C)C)c1F + [H] (hydrogen atom); 3.847
C-P: C[P]Cc1c(N)c(OC(F)(F)F)cc(C)c1F + [CH3] (methyl radical); 3.262
C-O: Cc1cc([O])c(N)c(CP(C)C)c1F + F[C](F)F; 3.132
C-P: [CH2]c1c(N)c(OC(F)(F)F)cc(C)c1F + C[P]C; 2.757